Computed conformers (gas phase, atoms numbered as in the SMILES, hydrogens last, machine-learned potential, ±0.4 kJ/mol):

**CC(=O)NC1=C[C@@H](C(C)(C)C)C1**

| conformer | shape | ΔE (kJ/mol) |
| --- | --- | --- |
| 1 | C1-C2-N4-C5 -178°; C2-N4-C5-C6 -1°; C6-C7-C8-C9 169° | 0.0 |
| 2 | C1-C2-N4-C5 0°; C2-N4-C5-C6 -1°; C6-C7-C8-C9 -72° | 2.0 |
| 3 | C1-C2-N4-C5 178°; C2-N4-C5-C6 -178°; C6-C7-C8-C9 169° | 3.1 |
| 4 | C1-C2-N4-C5 -2°; C2-N4-C5-C6 -171°; C6-C7-C8-C9 47° | 6.5 |

**CC(=O)NC1=C[C@@H](C2CC2)C1**

| conformer | shape | ΔE (kJ/mol) |
| --- | --- | --- |
| 1 | C1-C2-N4-C5 178°; C2-N4-C5-C6 -1°; C6-C7-C8-C9 31° | 0.0 |
| 2 | C1-C2-N4-C5 178°; C2-N4-C5-C6 1°; C6-C7-C8-C9 -96° | 1.2 |
| 3 | C1-C2-N4-C5 0°; C2-N4-C5-C6 -2°; C6-C7-C8-C9 31° | 2.3 |
| 4 | C1-C2-N4-C5 0°; C2-N4-C5-C6 0°; C6-C7-C8-C9 -96° | 2.6 |
| 5 | C1-C2-N4-C5 -179°; C2-N4-C5-C6 -179°; C6-C7-C8-C9 -40° | 3.9 |

**CC(=O)NC1=C[C@@H](CC#N)C1**

| conformer | shape | ΔE (kJ/mol) |
| --- | --- | --- |
| 1 | C1-C2-N4-C5 -178°; C2-N4-C5-C6 -1°; C6-C7-C8-C9 168° | 0.0 |
| 2 | C1-C2-N4-C5 178°; C2-N4-C5-C6 1°; C6-C7-C8-C9 54° | 1.7 |
| 3 | C1-C2-N4-C5 179°; C2-N4-C5-C6 -179°; C6-C7-C8-C9 -68° | 3.2 |
| 4 | C1-C2-N4-C5 -178°; C2-N4-C5-C6 -1°; C6-C7-C8-C9 -71° | 4.0 |
| 5 | C1-C2-N4-C5 180°; C2-N4-C5-C6 178°; C6-C7-C8-C9 50° | 4.3 |

**CC(=O)NC1=C[C@@H](Oc2ccccc2)C1**

| conformer | shape | ΔE (kJ/mol) |
| --- | --- | --- |
| 1 | C1-C2-N4-C5 -177°; C2-N4-C5-C6 -1°; C6-C7-O8-C9 173°; C7-O8-C9-C10 -2° | 0.0 |
| 2 | C1-C2-N4-C5 178°; C2-N4-C5-C6 1°; C6-C7-O8-C9 -77°; C7-O8-C9-C10 -179° | 0.6 |
| 3 | C1-C2-N4-C5 0°; C2-N4-C5-C6 -1°; C6-C7-O8-C9 174°; C7-O8-C9-C10 -3° | 1.8 |
| 4 | C1-C2-N4-C5 180°; C2-N4-C5-C6 180°; C6-C7-O8-C9 174°; C7-O8-C9-C10 -4° | 2.8 |

**CC(=O)NC1=C[C@@H](c2ccc(C)cc2)C1**

| conformer | shape | ΔE (kJ/mol) |
| --- | --- | --- |
| 1 | C1-C2-N4-C5 -179°; C2-N4-C5-C6 -1°; C6-C7-C8-C9 -155° | 0.0 |
| 2 | C1-C2-N4-C5 -178°; C2-N4-C5-C6 -2°; C6-C7-C8-C9 -153° | 0.1 |
| 3 | C1-C2-N4-C5 2°; C2-N4-C5-C6 1°; C6-C7-C8-C9 39° | 1.9 |
| 4 | C1-C2-N4-C5 179°; C2-N4-C5-C6 -177°; C6-C7-C8-C9 40° | 3.2 |
| 5 | C1-C2-N4-C5 -1°; C2-N4-C5-C6 -172°; C6-C7-C8-C9 33° | 6.3 |

**CC(=O)NC1=C[C@@H](c2ccco2)C1**

| conformer | shape | ΔE (kJ/mol) |
| --- | --- | --- |
| 1 | C1-C2-N4-C5 178°; C2-N4-C5-C6 0°; C6-C7-C8-C9 4° | 0.0 |
| 2 | C1-C2-N4-C5 178°; C2-N4-C5-C6 1°; C6-C7-C8-C9 6° | 0.2 |
| 3 | C1-C2-N4-C5 179°; C2-N4-C5-C6 1°; C6-C7-C8-C9 -129° | 2.3 |
| 4 | C1-C2-N4-C5 0°; C2-N4-C5-C6 2°; C6-C7-C8-C9 5° | 3.0 |
| 5 | C1-C2-N4-C5 0°; C2-N4-C5-C6 0°; C6-C7-C8-C9 -130° | 3.8 |